**Reaction thermochemistry, calculated (isolated molecules, 298.15 K, ±3 kJ/mol)**

reaction,reaction enthalpy (kJ/mol),Gibbs energy of reaction (kJ/mol),log10 K
CCCC(=O)N(C)CN + methane (C) = ethane (CC) + CCC(=O)N(C)CN,11.2,6.8,-1.2
CCCC(=O)N(C)CN + water (O) = CCCC(=O)O + CNCN,23.7,19.2,-3.4
CCCC(=O)N(C)CN + chlorine (ClCl) = CC(Cl)CC(=O)N(C)CN + hydrogen chloride (Cl),-133.3,-129.8,22.7
CCCC(=O)N(C)CN + chlorine (ClCl) = CCCC(=O)N(C)C(N)Cl + hydrogen chloride (Cl),-140.0,-133.9,23.5
CCCC(=O)N(C)CNC(C)=O + water (O) = CCCC(=O)O + CNCNC(C)=O,31.0,23.0,-4.0
CCCC(=O)N(C)CNC(C)=O + chlorine (ClCl) = CC(=O)NCN(C)C(=O)CC(C)Cl + hydrogen chloride (Cl),-132.2,-129.1,22.6
CCCC(=O)N(C)CNC(C)=O + methane (C) = CC(=O)NCN(C)C=O + butane (CCCC),29.8,21.5,-3.8
CCCC(=O)N(C)CNC(C)=O + chlorine (ClCl) = CC(=O)NCN(C)C(=O)CCCCl + hydrogen chloride (Cl),-122.1,-119.8,21.0
CCCC(=O)N(C)CNC(C)=O + water (O) = acetic acid (CC(=O)O) + CCCC(=O)N(C)CN,29.9,21.9,-3.8
CCCC(=O)N(C)CNC(C)=O + methane (C) = ethane (CC) + CCCC(=O)N(C)CNC=O,37.9,36.1,-6.3
CCCC(=O)N(C)CO + methane (C) = CC(=O)N(C)CO + propane (CCC),11.1,3.1,-0.5
CCCC(=O)N(C)CO + chlorine (ClCl) = CN(CO)C(=O)CCCCl + hydrogen chloride (Cl),-125.5,-122.4,21.4
CCCC(=O)N(C)CO + chlorine (ClCl) = CC(Cl)CC(=O)N(C)CO + hydrogen chloride (Cl),-131.9,-129.0,22.6
CCCC(=O)N(C)CO = CCCC(=O)N(C)C=O + hydrogen ([H][H]),33.4,-3.8,0.7
CCCC(=O)N(C)CO + water (O) = CCCC(=O)O + CNCO,24.1,17.1,-3.0